## Isomers, calculated (gas phase, 298.15 K)

### C11H21ClO3 (±0.2 kcal/mol)

isomer	ΔH relative to the lowest isomer listed (kcal/mol)
CO[C@@]1(CCO)CCC[C@H](Cl)[C@H](CO)C1	0.0
CO[C@@]1(CCO)CCC[C@@H](Cl)[C@@H](CO)C1	0.9
CO[C@@]1(CCO)CCC[C@H](Cl)[C@@H](CO)C1	2.0
CO[C@@]1(CCO)CCC[C@@H](Cl)[C@H](CO)C1	2.1

### C12H11F3O2 (±0.3 kcal/mol)

isomer	ΔH relative to the lowest isomer listed (kcal/mol)
C=C[C@@H](O/C=C\O)c1ccc(C(F)(F)F)cc1	0.0
C=C[C@@H](O/C=C/O)c1ccc(C(F)(F)F)cc1	4.3

### C10H15P (±0.5 kcal/mol)

isomer	ΔH relative to the lowest isomer listed (kcal/mol)
CCc1ccc(P(C)C)cc1	0.0
CCc1cccc(P(C)C)c1	0.0
CP(C)CCc1ccccc1	0.8
CCC[P@@](C)c1ccccc1	3.1
CC(C)[P@@H]Cc1ccccc1	5.6
CP(C)C1=C[C@@H]2C=CC[C@H]1C2	26.1
C#CCC1=CCC[C@@H]1P(C)C	52.6
CC#C/C=C\[C@@H]1C[C@H]1P(C)C	66.6
CC#C/C=C(\C1CC1)P(C)C	69.7
CC#C[C@@H]1C[C@H]1/C=C/P(C)C	70.0
C#CC/C(=C\P(C)C)C1CC1	75.3

### C12H16Cl2N4O3S2 (±0.3 kcal/mol)

isomer	ΔH relative to the lowest isomer listed (kcal/mol)
C[C@@H]1[C@@H](Cc2nsc(C#N)n2)C[C@@](Cl)(CO)C[C@]1(Cl)S(N)(=O)=O	0.0
C[C@@H]1[C@H](Cc2nsc(C#N)n2)C[C@@](Cl)(CO)C[C@@]1(Cl)S(N)(=O)=O	1.3
C[C@@H]1[C@@H](Cc2nsc(C#N)n2)C[C@](Cl)(CO)C[C@]1(Cl)S(N)(=O)=O	1.5

### C12H22O (±0.2 kcal/mol)

isomer	ΔH relative to the lowest isomer listed (kcal/mol)
OC[C@@H]1CC[C@@H](CC2CCCC2)C1	0.0
OC[C@@H]1CC[C@H](CC2CCCC2)C1	0.1

### C6H6F2N2 (±0.5 kcal/mol)

isomer	ΔH relative to the lowest isomer listed (kcal/mol)
FC(F)Nc1cccnc1	0.0
FC(F)Cc1ccnnc1	22.8